# Calculated bonds broken and formed (isolated molecules, 298.15 K, bond dissociation enthalpies in kJ/mol, ±2 kJ/mol)

NC(O)C(=O)OCCl + Cl (hydrogen chloride) -> NC(O)C(=O)OC(Cl)Cl + [H][H] (hydrogen)
Broken: C-H in NC(O)C(=O)OCCl 419.8, Cl-H in Cl (hydrogen chloride) 431.1
Formed: C-Cl in NC(O)C(=O)OC(Cl)Cl 333.2, H-H in [H][H] (hydrogen) 435.4
ΔH = 850.9 - 768.6 = 82.3 kJ/mol

NC(O)C(=O)OCS + BrBr (bromine) -> NBr + O=C(OCS)C(O)Br
Broken: N-C in NC(O)C(=O)OCS 314.3, Br-Br in BrBr (bromine) 192.5
Formed: N-Br in NBr 217.8, C-Br in O=C(OCS)C(O)Br 230.2
ΔH = 506.8 - 448.0 = 58.8 kJ/mol